Computed isomers (gas phase, 298.15 K, machine-learned potential, ±1.1 kJ/mol)

C11H13N5O3S:

| isomer | relative enthalpy (kJ/mol) |
| --- | --- |
| CC[C@@H](C(N)=O)[C@@H](c1ncon1)c1nsnc1C(C)=O | 0 |
| CC[C@@H](C(N)=O)[C@H](c1ncon1)c1nsnc1C(C)=O | 3 |

C9H15NO:

| isomer | relative enthalpy (kJ/mol) |
| --- | --- |
| CC(=O)C[N@@]1C[C@@H]1C1CCC1 | 0 |
| CC(=O)C[N@@]1C[C@H]1C1CCC1 | 10 |